## Calculated conformers of CC(=O)NC(C)(C)Oc1sc(CN)c(C(=O)CN)c1[Si](C)(C)C (gas phase, atoms numbered as in the SMILES, hydrogens last, machine-learned potential, ±0.1 kcal/mol)

conformer: shape | relative energy (kcal/mol)
1: C1-C2-N4-C5 -172°; C2-N4-C5-C6 -57°; N4-C5-O8-C9 79°; C5-O8-C9-S10 -62°; S10-C11-C12-N13 136° | 0.00
2: C1-C2-N4-C5 -169°; C2-N4-C5-C6 -179°; N4-C5-O8-C9 69°; C5-O8-C9-S10 -59°; S10-C11-C12-N13 -94° | 0.37
3: C1-C2-N4-C5 -171°; C2-N4-C5-C6 -49°; N4-C5-O8-C9 -163°; C5-O8-C9-S10 -70°; S10-C11-C12-N13 -99° | 0.85
4: C1-C2-N4-C5 172°; C2-N4-C5-C6 167°; N4-C5-O8-C9 52°; C5-O8-C9-S10 81°; S10-C11-C12-N13 138° | 1.69
5: C1-C2-N4-C5 171°; C2-N4-C5-C6 179°; N4-C5-O8-C9 -67°; C5-O8-C9-S10 50°; S10-C11-C12-N13 -85° | 2.30